Molecules in contact, calculated (isolated molecules, best geometry found, against the relaxed molecules far apart, from a machine-learned potential, ±0.4 kJ/mol):

pair                                                  binding energy (kJ/mol)  closest contact
C=C[C@@H]([SiH3])C=O with chlorobenzene (Clc1ccccc1)  22                       H···Cl 2.84 Å
CSSCCN with benzene (c1ccccc1)                        20                       H···C 2.80 Å
hydrosulfide ([SH-]) with methane (C)                 11                       S···H 2.86 Å
O=CC[C@@H](O)F with furan (c1ccoc1)                   17                       H···C 2.47 Å